## Bonds broken and formed (computed, isolated molecules, 298.15 K, bond dissociation enthalpies in kJ/mol, machine-learned potential, ±3 kJ/mol)

COC(=O)CC(=O)N(C)CC(N)=O + hydrogen peroxide, OO -> COC(=O)O + CN(CC(N)=O)C(=O)CO: ΔH -269.8 kJ/mol
  broken: C-C in COC(=O)CC(=O)N(C)CC(N)=O 375.7, O-O in hydrogen peroxide, OO 209.5
  formed: C-O in COC(=O)O 468.3, C-O in CN(CC(N)=O)C(=O)CO 386.7

COC(=O)CC(=O)N(C)CCC(=O)O + hydrogen sulfide, S -> O=C(O)CCS + CNC(=O)CC(=O)OC: ΔH -15.5 kJ/mol
  broken: C-N in COC(=O)CC(=O)N(C)CCC(=O)O 380.9, S-H in hydrogen sulfide, S 380.5
  formed: C-S in O=C(O)CCS 315.1, N-H in CNC(=O)CC(=O)OC 461.8